**Proton affinities, computed (isolated molecules, 298.15 K, from a machine-learned potential, ±0.5 kcal/mol)**

CSc1nc(CO)cs1

| ion formed | atom | proton affinity (kcal/mol) |
| --- | --- | --- |
| CSc1[nH+]c(CO)cs1 | N | 224.9 |
| C[SH+]c1nc(CO)cs1 | S | 193.7 |

CCc1nc(C)co1

| ion formed | atom | proton affinity (kcal/mol) |
| --- | --- | --- |
| CCc1[nH+]c(C)co1 | N | 222.4 |

COC(=O)C1CC1

| ion formed | atom | proton affinity (kcal/mol) |
| --- | --- | --- |
| COC(=[OH+])C1CC1 | O | 201.3 |
| C[OH+]C(=O)C1CC1 | O | 180.9 |